**Bonds broken and formed (computed, gas phase, 298.15 K, bond dissociation enthalpies in kJ/mol, ±2 kJ/mol)**

CC(=O)OCC(=O)C=C(O)CN + Cl (hydrogen chloride) → NCC(O)=CC(=O)CCl + CC(=O)O (acetic acid); broken C-O in CC(=O)OCC(=O)C=C(O)CN 338.9, Cl-H in Cl (hydrogen chloride) 431.1; formed C-Cl in NCC(O)=CC(=O)CCl 317.5, O-H in CC(=O)O (acetic acid) 457.3; ΔH 770.0 - 774.8 = -4.8 kJ/mol